Reaction enthalpies from bond strengths, calculated (isolated molecules, 298.15 K, bond dissociation enthalpies in kJ/mol, ±2 kJ/mol)

OCc1cc(O)ccc1Br + Cl → OCCl + Oc1ccc(Br)cc1: ΔH 29.7 kJ/mol
  broken: C-C in OCc1cc(O)ccc1Br 423.8, Cl-H in Cl 431.1
  formed: C-Cl in OCCl 348.1, C-H in Oc1ccc(Br)cc1 477.1